Isomers (calculated, gas phase, 298.15 K)

C10H9ClN2O4 (±0.3 kcal/mol)

isomer	enthalpy above the lowest of these (kcal/mol)
O=C(CCCl)O/N=C/c1ccc([N+](=O)[O-])cc1	0.0
O=C(CCCl)O/N=C\c1ccc([N+](=O)[O-])cc1	2.6

C4H8OS (±0.16 kcal/mol)

isomer	enthalpy above the lowest of these (kcal/mol)
C/C=C/[S@](C)=O	0.0
C/C=C\[S@](C)=O	2.5

C7H9F3O4 (±0.2 kcal/mol)

isomer	enthalpy above the lowest of these (kcal/mol)
O=C(O)[C@H]1C[C@@H](OC(F)(F)F)CCO1	0.0
O=C(O)[C@H]1C[C@H](OC(F)(F)F)CCO1	1.3

C10H13F3O2Si (±0.7 kcal/mol)

isomer	enthalpy above the lowest of these (kcal/mol)
OCCCO[SiH2]c1ccc(C(F)(F)F)cc1	0.0
OCC[SiH2]OCc1ccc(C(F)(F)F)cc1	0.5
COC[SiH2]OCc1ccc(C(F)(F)F)cc1	13.8